## Calculated enthalpies of homolysis (gas phase, 298.15 K, ±0.4 kcal/mol)

### NC(O)CC1CC1

bond: radicals formed, enthalpy of homolysis (kcal/mol)
C-H: NC(O)CC1[CH]C1 + [H], 108.8
O-H: NC([O])CC1CC1 + [H], 106.2
C-H: NC(O)C[C]1CC1 + [H], 106.0
N-H: [NH]C(O)CC1CC1 + [H], 101.5
C-C: [CH2]C(N)O + [CH]1CC1, 99.8
C-H: NC(O)[CH]C1CC1 + [H], 97.8
C-O: N[CH]CC1CC1 + [OH], 94.5
C-H: N[C](O)CC1CC1 + [H], 93.9
C-N: [NH2] + O[CH]CC1CC1, 88.5
C-C: N[CH]O + [CH2]C1CC1, 84.5

### NC(O)CCCO

O-H: NC([O])CCCO + [H], 107.2
O-H: NC(O)CCC[O] + [H], 106.5
N-H: [NH]C(O)CCCO + [H], 102.4
C-H: NC(O)[CH]CCO + [H], 98.3
C-H: NC(O)C[CH]CO + [H], 97.5
C-O: [CH2]CCC(N)O + [OH], 95.9
C-O: N[CH]CCCO + [OH], 94.2
C-H: NC(O)CC[CH]O + [H], 94.0
C-H: N[C](O)CCCO + [H], 92.3
C-C: [CH2]C(N)O + [CH2]CO, 91.6
C-N: [NH2] + O[CH]CCCO, 89.1
C-C: N[CH]O + [CH2]CCO, 88.1
C-C: [CH2]CC(N)O + [CH2]O, 87.8